**Geometry (calculated, isolated molecules, Å, at the energy minimum)**

15
C4H8O3
H -0.01 -0.08 2.56
H -0.98 1.85 1.35
C 0.55 -0.65 -1.77
H -0.91 -1.61 -0.42
H -2.04 0.72 0.49
H 1.91 0.02 0.49
C 0.01 0.09 0.64
O -0.18 -0.67 1.81
C -1.04 1.17 0.50
H 1.06 0.29 -1.92
O 1.17 -1.53 -0.82
O 1.26 0.72 0.64
C -0.07 -0.92 -0.48
H -0.89 1.74 -0.41
H 0.17 -1.14 -2.66
SMILES: CC(O)(O)[C@H]1CO1

33
C12H19NO
H -2.78 -0.67 0.71
C 1.25 0.41 0.60
H -1.24 0.06 1.14
C 0.89 2.00 2.37
C 1.25 1.05 3.32
H 1.90 -0.97 3.63
C 1.62 -0.22 2.90
H 1.92 -1.53 1.23
H 0.33 -1.91 -0.77
H 1.23 0.90 -2.67
H -3.27 -1.58 -1.46
C -1.83 0.73 -1.45
C 0.09 -0.95 -1.24
C 1.23 0.00 -0.87
H -1.37 -1.69 0.97
C -2.20 -1.71 -1.65
H -2.04 -1.66 -2.73
H -1.92 -2.71 -1.31
C 1.62 -0.54 1.55
H 0.59 2.42 0.29
H 0.60 3.00 2.69
C -1.70 -0.73 0.56
H 3.16 -0.32 -0.82
H 0.19 -1.11 -2.31
H -1.63 0.83 -2.52
C 0.89 1.68 1.02
H 1.25 1.30 4.37
H -2.90 0.85 -1.30
H 1.99 1.77 -1.52
C -1.39 -0.63 -0.93
O 2.40 -0.80 -1.14
N 1.19 1.18 -1.70
H -1.31 1.55 -0.95
SMILES: CC(C)(C)C[C@](N)(O)c1ccccc1

17
C3H8N2O3S
H 2.66 -1.96 1.38
S 1.13 -0.13 1.39
H 2.35 -1.29 3.00
C -1.75 1.60 -1.37
N -0.99 0.81 -0.43
C 1.89 -1.60 2.06
N 0.42 -0.97 0.07
C -0.29 -0.24 -0.90
H -2.30 2.35 -0.81
H -1.04 0.98 0.57
H 1.01 -1.67 -0.36
H 1.11 -2.33 2.23
O 0.02 0.23 2.28
O -0.94 2.27 -2.30
H -0.55 1.58 -2.85
H -2.46 0.94 -1.89
O -0.28 -0.57 -2.07
SMILES: C[S@](=O)NC(=O)NCO

41
C15H22N2OS
C -2.49 0.32 -2.72
H -0.62 1.09 -3.47
H 2.82 -0.67 -0.86
C 0.73 -0.34 3.93
H 2.01 -1.38 -3.07
C 1.64 -0.47 -2.62
H 1.95 -0.08 1.56
H 3.58 0.30 -2.12
H -1.39 2.10 -2.26
H -0.05 -0.67 5.87
S -3.59 0.46 -1.27
H -2.30 -0.74 -2.92
C -1.17 1.06 -2.52
H 2.69 1.66 -0.13
H -0.18 1.26 1.47
C -0.99 -1.72 4.30
C -0.33 0.39 -1.44
H -1.72 -2.25 4.89
H 0.21 2.28 -0.56
C 0.36 -0.87 2.72
C 2.64 0.09 -1.62
C -1.10 0.03 -0.14
N -0.11 -0.86 4.89
H -3.05 0.72 -3.56
H -2.86 0.61 0.97
H -1.32 -1.03 -0.04
C 0.10 0.55 0.69
C 0.96 -0.52 1.38
C 2.09 1.36 -0.99
H 0.89 -1.53 -0.30
H 1.51 0.36 4.19
H -0.21 -1.37 -2.47
C -0.73 -1.75 2.95
H -1.23 -2.35 2.22
C -2.37 0.84 0.03
O 1.10 -1.72 0.64
H -2.15 1.91 0.02
H 1.48 0.26 -3.43
C 0.62 1.27 -0.59
H 2.18 2.17 -1.72
N 0.40 -0.78 -1.91
SMILES: O[C@H](c1cc[nH]c1)[C@H]1[C@H]2CCCN[C@]23CCSC[C@H]13